**Computed effects of one substituent (gas phase, 298.15 K, ±0.02 eV)**

**Bond dissociation enthalpy**

{"substituent": "ethyl", "molecule": "CCCOC(=O)NCC(=O)O", "product": "CCCOC([NH])=O + [CH2]C(=O)O", "bond_dissociation_enthalpy_ev": 3.966}
{"substituent": "isopropyl", "molecule": "CC(C)COC(=O)NCC(=O)O", "product": "CC(C)COC([NH])=O + [CH2]C(=O)O", "bond_dissociation_enthalpy_ev": 3.968}
{"substituent": "cyclopropyl", "molecule": "O=C(O)CNC(=O)OCC1CC1", "product": "[CH2]C(=O)O + [NH]C(=O)OCC1CC1", "bond_dissociation_enthalpy_ev": 3.968}
{"substituent": "vinyl", "molecule": "C=CCOC(=O)NCC(=O)O", "product": "C=CCOC([NH])=O + [CH2]C(=O)O", "bond_dissociation_enthalpy_ev": 3.977}
{"substituent": "acetyl", "molecule": "CC(=O)COC(=O)NCC(=O)O", "product": "CC(=O)COC([NH])=O + [CH2]C(=O)O", "bond_dissociation_enthalpy_ev": 3.994}
{"substituent": "methoxycarbonyl", "molecule": "COC(=O)COC(=O)NCC(=O)O", "product": "COC(=O)COC([NH])=O + [CH2]C(=O)O", "bond_dissociation_enthalpy_ev": 4.000}
{"substituent": "carboxy", "molecule": "O=C(O)CNC(=O)OCC(=O)O", "product": "[CH2]C(=O)O + [NH]C(=O)OCC(=O)O", "bond_dissociation_enthalpy_ev": 4.007}
{"substituent": "cyano", "molecule": "N#CCOC(=O)NCC(=O)O", "product": "N#CCOC([NH])=O + [CH2]C(=O)O", "bond_dissociation_enthalpy_ev": 4.043}

{"substituent": "methyl", "molecule": "CCCCCCN", "product": "[CH2]CCC + [CH2]CN", "bond_dissociation_enthalpy_ev": 3.847}
{"substituent": "amino", "molecule": "NCCCCCN", "product": "[CH2]CN + [CH2]CCN", "bond_dissociation_enthalpy_ev": 3.854}
{"substituent": "tert-butyl", "molecule": "CC(C)(C)CCCCCN", "product": "[CH2]CCC(C)(C)C + [CH2]CN", "bond_dissociation_enthalpy_ev": 3.855}
{"substituent": "acetamido", "molecule": "CC(=O)NCCCCCN", "product": "[CH2]CCNC(C)=O + [CH2]CN", "bond_dissociation_enthalpy_ev": 3.865}
{"substituent": "methoxycarbonyl", "molecule": "COC(=O)CCCCCN", "product": "[CH2]CCC(=O)OC + [CH2]CN", "bond_dissociation_enthalpy_ev": 3.884}
{"substituent": "carbamoyl", "molecule": "NCCCCCC(N)=O", "product": "[CH2]CN + [CH2]CCC(N)=O", "bond_dissociation_enthalpy_ev": 3.929}
{"substituent": "hydroxy", "molecule": "NCCCCCO", "product": "[CH2]CN + [CH2]CCO", "bond_dissociation_enthalpy_ev": 3.931}
{"substituent": "hydroxymethyl", "molecule": "NCCCCCCO", "product": "[CH2]CN + [CH2]CCCO", "bond_dissociation_enthalpy_ev": 3.965}

**Hydrogenation of the C=O bond with [H][H]**

{"substituent": "propynyl", "molecule": "CC#CC(C=O)CS", "product": "CC#CC(CO)CS", "reaction_enthalpy_ev": -0.822}
{"substituent": "aminomethyl", "molecule": "NCC(C=O)CS", "product": "NCC(CO)CS", "reaction_enthalpy_ev": -0.802}
{"substituent": "2-thienyl", "molecule": "O=CC(CS)c1cccs1", "product": "OCC(CS)c1cccs1", "reaction_enthalpy_ev": -0.790}
{"substituent": "4-nitrophenyl", "molecule": "O=CC(CS)c1ccc([N+](=O)[O-])cc1", "product": "O=[N+]([O-])c1ccc(C(CO)CS)cc1", "reaction_enthalpy_ev": -0.783}
{"substituent": "dimethylamino", "molecule": "CN(C)C(C=O)CS", "product": "CN(C)C(CO)CS", "reaction_enthalpy_ev": -0.735}
{"substituent": "isopropyl", "molecule": "CC(C)C(C=O)CS", "product": "CC(C)C(CO)CS", "reaction_enthalpy_ev": -0.730}
{"substituent": "H", "molecule": "O=CCCS", "product": "OCCCS", "reaction_enthalpy_ev": -0.700}